Geometry of CC1(C)[C@H](CO)CN(/C=N\O)[C@@H]1Cc1conn1, C11H18N4O3, computed (gas phase, Å, at the energy minimum)

Rotational constants (GHz): 0.545, 0.340, 0.264

36
C11H18N4O3
H 0.1067 -2.7591 -1.3280
H 0.5790 0.4522 2.6406
H -0.2130 2.1271 -1.6151
H -2.7612 -1.0510 -0.8527
H 0.2322 2.5442 1.6746
O 1.2002 3.7606 0.3002
C 0.2126 -0.1675 1.8218
N -1.7732 0.2184 -3.1605
H 1.5144 -0.9161 -1.2897
H 1.1927 4.4940 0.9166
H -3.1935 1.4069 -2.9404
H 3.2267 -0.2560 0.1439
C -2.4441 -1.7389 -0.0892
H 2.5875 -1.4459 1.2854
C -0.2505 1.4367 -0.7774
C 0.6452 -0.8091 -0.6240
C -0.7719 -0.2594 -2.5133
H -0.8185 0.1160 1.6133
H 1.8831 1.5505 -0.6621
C -1.2532 -2.3050 0.2296
H 0.7992 -2.7642 0.2726
H 2.0018 2.4251 1.6765
N -0.3585 0.0494 -1.2483
H -0.2283 -1.0336 -3.0443
C 1.1206 -0.0038 0.6025
C 1.1211 2.5472 1.0382
C 0.1083 -2.2242 -0.3763
C 1.0442 1.4255 0.0301
H 0.2114 -1.1986 2.1732
N -2.7018 -3.0208 1.6853
H 2.8999 0.1980 1.8196
O -2.4910 1.1325 -2.3475
O -3.3669 -2.1522 0.7825
N -1.4953 -3.0877 1.3408
H -1.1083 1.7081 -0.1588
C 2.5421 -0.3992 0.9806